Calculated effects of one substituent (isolated molecules, 298.15 K, machine-learned potential, ±0.5 kcal/mol):

Bond dissociation enthalpy:

{"substituent": "4-pyridyl", "molecule": "CC(C)(C)C(Cl)Cc1ccncc1", "product": "CC(C)(C)[CH]Cl + [CH2]c1ccncc1", "bond_dissociation_enthalpy_kcal_per_mol": 75.6}
{"substituent": "methoxycarbonyl", "molecule": "COC(=O)CC(Cl)C(C)(C)C", "product": "[CH2]C(=O)OC + CC(C)(C)[CH]Cl", "bond_dissociation_enthalpy_kcal_per_mol": 83.0}
{"substituent": "chloro", "molecule": "CC(C)(C)C(Cl)CCl", "product": "CC(C)(C)[CH]Cl + [CH2]Cl", "bond_dissociation_enthalpy_kcal_per_mol": 83.9}
{"substituent": "hydroxy", "molecule": "CC(C)(C)C(Cl)CO", "product": "CC(C)(C)[CH]Cl + [CH2]O", "bond_dissociation_enthalpy_kcal_per_mol": 84.9}
{"substituent": "methyl", "molecule": "CCC(Cl)C(C)(C)C", "product": "[CH2]C + CC(C)(C)[CH]Cl", "bond_dissociation_enthalpy_kcal_per_mol": 86.4}
{"substituent": "H", "molecule": "CC(Cl)C(C)(C)C", "product": "[CH3] + CC(C)(C)[CH]Cl", "bond_dissociation_enthalpy_kcal_per_mol": 87.5}
{"substituent": "hydroxymethyl", "molecule": "CC(C)(C)C(Cl)CCO", "product": "CC(C)(C)[CH]Cl + [CH2]CO", "bond_dissociation_enthalpy_kcal_per_mol": 87.7}

{"substituent": "4-pyridyl", "molecule": "FC[SiH2]Cc1ccncc1", "product": "FC[SiH2] + [CH2]c1ccncc1", "bond_dissociation_enthalpy_kcal_per_mol": 79.1}
{"substituent": "cyano", "molecule": "N#CC[SiH2]CF", "product": "[CH2]C#N + FC[SiH2]", "bond_dissociation_enthalpy_kcal_per_mol": 83.1}
{"substituent": "dimethylphosphino", "molecule": "CP(C)C[SiH2]CF", "product": "[CH2]P(C)C + FC[SiH2]", "bond_dissociation_enthalpy_kcal_per_mol": 85.7}
{"substituent": "allyl", "molecule": "C=CCC[SiH2]CF", "product": "[CH2]CC=C + FC[SiH2]", "bond_dissociation_enthalpy_kcal_per_mol": 87.8}
{"substituent": "benzyl", "molecule": "FC[SiH2]CCc1ccccc1", "product": "FC[SiH2] + [CH2]Cc1ccccc1", "bond_dissociation_enthalpy_kcal_per_mol": 89.0}
{"substituent": "2-oxopropyl", "molecule": "CC(=O)CC[SiH2]CF", "product": "[CH2]CC(C)=O + FC[SiH2]", "bond_dissociation_enthalpy_kcal_per_mol": 89.3}
{"substituent": "methoxymethyl", "molecule": "COCC[SiH2]CF", "product": "[CH2]COC + FC[SiH2]", "bond_dissociation_enthalpy_kcal_per_mol": 89.5}
{"substituent": "H", "molecule": "C[SiH2]CF", "product": "[CH3] + FC[SiH2]", "bond_dissociation_enthalpy_kcal_per_mol": 90.7}

Proton affinity:

{"substituent": "H", "molecule": "N#CC(O)CB(O)O", "product": "N#CC([OH2+])CB(O)O", "proton_affinity_kcal_per_mol": 188.0}
{"substituent": "ethyl", "molecule": "CCC(O)(C#N)CB(O)O", "product": "CCC([OH2+])(C#N)CB(O)O", "proton_affinity_kcal_per_mol": 191.2}
{"substituent": "dihydroxyboryl", "molecule": "N#CC(O)(CB(O)O)B(O)O", "product": "N#CC([OH2+])(CB(O)O)B(O)O", "proton_affinity_kcal_per_mol": 193.1}
{"substituent": "dimethylphosphino", "molecule": "CP(C)C(O)(C#N)CB(O)O", "product": "CP(C)C([OH2+])(C#N)CB(O)O", "proton_affinity_kcal_per_mol": 194.5}
{"substituent": "isopropyl", "molecule": "CC(C)C(O)(C#N)CB(O)O", "product": "CC(C)C([OH2+])(C#N)CB(O)O", "proton_affinity_kcal_per_mol": 194.7}
{"substituent": "4-aminophenyl", "molecule": "N#CC(O)(CB(O)O)c1ccc(N)cc1", "product": "N#CC([OH2+])(CB(O)O)c1ccc(N)cc1", "proton_affinity_kcal_per_mol": 199.0}